## Isomers of C6H11OP, calculated (gas phase, 298.15 K, ±0.8 kJ/mol)

| isomer | relative enthalpy (kJ/mol) |
| --- | --- |
| CC(=O)/C=C/P(C)C | 0.0 |
| CC(=O)/C=C\P(C)C | 6.1 |